# Proton affinities of CC(=O)Oc1ccc(-c2ccc(C)cc2)cc1, computed (gas phase, 298.15 K, ±0.03 eV)

ion formed,atom,proton affinity (eV)
CC(=[OH+])Oc1ccc(-c2ccc(C)cc2)cc1,O,8.811
CC(=O)[OH+]c1ccc(-c2ccc(C)cc2)cc1,O,7.991